Calculated bond strengths (gas phase, 298.15 K, machine-learned potential, ±1.8 kJ/mol):

**COC(=O)CCc1ccc(C#N)cc1**

bond: radicals formed, bond dissociation enthalpy (kJ/mol)
- C-C: [CH2]C(=O)OC + [CH2]c1ccc(C#N)cc1, 309.8
- C-H: COC(=O)C[CH]c1ccc(C#N)cc1 + hydrogen atom ([H]), 368.6
- C-O: methyl radical ([CH3]) + N#Cc1ccc(CCC([O])=O)cc1, 371.5
- C-H: COC(=O)[CH]Cc1ccc(C#N)cc1 + hydrogen atom ([H]), 396.0
- C-C: CO[C]=O + [CH2]Cc1ccc(C#N)cc1, 396.5
- C-H: [CH2]OC(=O)CCc1ccc(C#N)cc1 + hydrogen atom ([H]), 417.3
- C-O: methoxy radical (C[O]) + N#Cc1ccc(CC[C]=O)cc1, 423.3
- C-C: [CH2]CC(=O)OC + N#Cc1cc[c]cc1, 436.3
- C-H: COC(=O)CCc1[c]cc(C#N)cc1 + hydrogen atom ([H]), 472.8
- C-H: COC(=O)CCc1c[c]c(C#N)cc1 + hydrogen atom ([H]), 478.4
- C-C: COC(=O)CCc1cc[c]cc1 + [C]#N, 562.8

**COCCBr**

- C-Br: [CH2]COC + bromine atom ([Br]), 297.8
- C-O: methoxy radical (C[O]) + [CH2]CBr, 347.6
- C-O: methyl radical ([CH3]) + [O]CCBr, 350.5
- C-C: [CH2]OC + [CH2]Br, 361.2
- C-H: CO[CH]CBr + hydrogen atom ([H]), 378.4
- C-H: [CH2]OCCBr + hydrogen atom ([H]), 404.8
- C-H: COC[CH]Br + hydrogen atom ([H]), 417.6

**COCCC#N**

- C-C: [CH2]OC + [CH2]C#N, 335.0
- C-O: methyl radical ([CH3]) + N#CCC[O], 353.9
- C-O: methoxy radical (C[O]) + [CH2]CC#N, 362.7
- C-H: COC[CH]C#N + hydrogen atom ([H]), 394.4
- C-H: CO[CH]CC#N + hydrogen atom ([H]), 401.3
- C-H: [CH2]OCCC#N + hydrogen atom ([H]), 406.1
- C-C: [CH2]COC + [C]#N, 507.6